Boat cut from silver, Ag28, computed

Root-mean-square spreads of the atoms along three axes (Å): as cut 4.2 × 3.2 × 1.2, relaxed 2.5 × 2.4 × 1.6

Energy released: 11.2 eV, error not measured


Letter cut from silicon carbide, C7H18Si6, heated, 1.5 ps at each temperature

| temperature (K) | bonds left from before heating | pieces | outcome |
| --- | --- | --- | --- |
| 300 | 100% | 1 | bends but holds |
| 700 | 100% | 1 | bends but holds |
| 1100 | 100% | 1 | bends but holds |
| 1600 | 100% | 1 | bends but holds |
| 2200 | 100% | 1 | bends but holds |

Relaxed (Å):
Si -2.03 -0.27 6.59
C -1.29 -1.38 5.29
C -0.56 0.79 7.11
Si 0.02 -0.30 4.52
Si 0.27 0.20 8.68
C 1.60 -1.06 8.15
C 0.56 0.78 5.98
C 1.66 1.31 9.33
Si 2.14 0.18 6.80
Si 2.18 0.06 10.65
C 2.75 -1.11 9.29
C 2.81 1.30 8.17
Si 4.12 0.04 8.70
H -3.10 0.58 6.00
H -2.62 -1.00 7.74
H -2.02 -1.76 4.57
H -0.81 -2.24 5.78
H -0.91 1.81 7.27
H 1.15 -1.06 3.94
H -0.57 0.53 3.45
H -0.73 -0.17 9.71
H 1.28 -2.05 7.84
H 0.74 1.79 5.61
H 1.41 2.32 9.64
H 3.15 -0.23 5.80
H 3.26 0.47 11.58
H 1.04 -0.41 11.46
H 3.02 -2.13 9.56
H 3.13 2.30 7.90
H 5.05 0.46 9.77
H 4.93 -0.45 7.56